## Heats of reaction (computed, gas phase, 298.15 K, ±0.7 kcal/mol)

reaction: reaction enthalpy (kcal/mol)
Nc1nc(=O)[nH]cc1C(F)(F)F + chlorine, ClCl -> Nc1nc(=O)[nH]c(Cl)c1C(F)(F)F + hydrogen chloride, Cl: -22.7
Nc1nc(=O)[nH]cc1C(F)(F)F + nitric acid, O[N+](=O)[O-] -> Nc1nc(=O)[nH]c([N+](=O)[O-])c1C(F)(F)F + water, O: -14.5
Nc1nc(=O)[nH]cc1C(F)(F)F + methane, C -> Cc1c[nH]c(=O)nc1N + fluoroform, FC(F)F: 4.6
Nc1nc(=O)[nH]cc1C(F)F + methane, C -> Cc1c[nH]c(=O)nc1N + FCF: 5.7
Nc1nc(=O)[nH]cc1C(F)F + nitric acid, O[N+](=O)[O-] -> Nc1nc(=O)[nH]c([N+](=O)[O-])c1C(F)F + water, O: -20.1
Nc1nc(=O)[nH]cc1C(F)F + chlorine, ClCl -> Nc1nc(=O)[nH]cc1C(F)(F)Cl + hydrogen chloride, Cl: -28.8
Nc1nc(=O)[nH]cc1C(F)F + chlorine, ClCl -> Nc1nc(=O)[nH]c(Cl)c1C(F)F + hydrogen chloride, Cl: -27.1